Vibrations (computed, gas phase, harmonic)

C/C(=C\c1ccc([N+](=O)[O-])cc1)C1CC1, C12H13NO2

Harmonic vibrations (cm^-1): 38, 47, 58, 71, 112, 158, 220, 224, 246, 279, 292, 335, 398, 422, 432, 504, 529, 530, 560, 640, 672, 706, 754, 779, 807, 825, 832, 845, 854, 871, 890, 922, 947, 988, 996, 999, 1034, 1050, 1054, 1077, 1102, 1123, 1134, 1135, 1200, 1205, 1207, 1230, 1256, 1328, 1342, 1384, 1386, 1405, 1425, 1443, 1472, 1499, 1501, 1519, 1534, 1578, 1645, 1646, 1691, 3037, 3102, 3139, 3141, 3151, 3154, 3168, 3188, 3211, 3234, 3234, 3236, 3248
Zero-point energy: 142.4 kcal/mol
Entropy at 298.15 K (vibrations below 60 cm^-1 counted as 60): 488.2 J/(mol K)
Rotational constants (GHz): 2.311, 0.221, 0.208

CCNC(=O)NCC(=O)O, C5H10N2O3

Harmonic vibrations (cm^-1): 28, 54, 76, 88, 115, 176, 223, 277, 314, 339, 426, 467, 502, 528, 584, 632, 654, 723, 778, 814, 898, 927, 1010, 1038, 1097, 1130, 1170, 1184, 1222, 1246, 1262, 1322, 1342, 1394, 1416, 1431, 1487, 1497, 1501, 1511, 1522, 1568, 1757, 1817, 3038, 3052, 3070, 3092, 3109, 3128, 3140, 3591, 3622, 3775
Zero-point energy: 103.2 kcal/mol
Entropy at 298.15 K (vibrations below 60 cm^-1 counted as 60): 438.9 J/(mol K)
Rotational constants (GHz): 4.267, 0.513, 0.479

Cc1cnc2cc(CCO)ccc2c1CO[C@@H]1CC[C@@H]2CCC[C@@H]21, C21H27NO2

Harmonic vibrations (cm^-1): 8, 28, 29, 48, 56, 69, 95, 99, 118, 138, 165, 170, 209, 211, 242, 268, 289, 312, 318, 331, 353, 362, 376, 422, 431, 459, 482, 495, 506, 517, 534, 562, 578, 580, 609, 621, 681, 687, 689, 737, 782, 788, 803, 813, 837, 874, 877, 902, 911, 913, 920, 925, 937, 944, 951, 968, 985, 988, 1001, 1011, 1019, 1035, 1038, 1056, 1059, 1060, 1066, 1085, 1095, 1112, 1134, 1153, 1166, 1171, 1187, 1196, 1204, 1213, 1219, 1227, 1238, 1243, 1274, 1276, 1303, 1305, 1310, 1311, 1326, 1332, 1338, 1344, 1348, 1352, 1365, 1367, 1380, 1382, 1392, 1393, 1408, 1414, 1423, 1426, 1446, 1482, 1492, 1492, 1495, 1496, 1499, 1502, 1507, 1513, 1516, 1517, 1542, 1615, 1636, 1670, 2987, 3005, 3026, 3036, 3039, 3041, 3042, 3044, 3046, 3049, 3055, 3072, 3090, 3094, 3095, 3097, 3099, 3104, 3106, 3107, 3114, 3124, 3141, 3169, 3187, 3216, 3806
Zero-point energy: 279.0 kcal/mol
Entropy at 298.15 K (vibrations below 60 cm^-1 counted as 60): 640.7 J/(mol K)
Rotational constants (GHz): 0.498, 0.114, 0.103